**Electron affinities of radicals, computed (gas phase, 298.15 K, machine-learned potential, ±0.5 kcal/mol)**

radical: anion; electron affinity (kcal/mol)
- C[N]C(=O)C(N)C(=O)OC: C[N-]C(=O)C(N)C(=O)OC; 71.3
- CNC(=O)[C](N)C(=O)OC: CNC(=O)[C-](N)C(=O)OC; 36.9
- CNC(=O)C([NH])C(=O)OC: CNC(=O)C([NH-])C(=O)OC; 41.9